Bond lengths and angles of C=C(C=O)/C=C\CCl (calculated, gas phase, atoms numbered as in the SMILES, hydrogens last):

bond,length (Å)
C1=C2,1.343
C2-C3,1.482
C3=O4,1.209
C2-C5,1.467
C5=C6,1.339
C6-C7,1.487
C7-Cl8,1.802

angle,value (degrees)
C1-C2-C3,117.2
C1-C2-C5,125.7
C3-C2-C5,116.9
C2-C3-O4,124.0
C2-C5-C6,126.7
C5-C6-C7,125.5
C6-C7-Cl8,111.2